Relaxed molecules, calculated positions (Å). Atoms in no particular order

atom  x (Å)  y (Å)  z (Å)
N1    2.48   -0.35  -2.68
C2    -1.71  -0.05  0.29
O3    -0.45  -0.39  2.27
O4    1.20   -1.41  -0.97
C5    -2.22  1.21   2.45
C6    0.40   -0.43  -0.52
O7    3.59   -0.04  -3.09
O8    -0.80  -0.95  -0.33
H9    -2.00  1.21   3.51
H10   -2.02  2.20   2.03
H11   3.11   -1.86  -1.39
O12   0.73   0.71   -0.35
H13   2.87   -0.24  -0.64
C14   2.48   -0.99  -1.31
H15   -3.28  1.00   2.29
H16   -2.69  -0.53  0.22
C17   -1.36  0.20   1.74
O18   1.42   -0.18  -3.25
H19   -1.74  0.90   -0.25

Bonds of each atom but hydrogen, with their lengths:
N1: O7 1.22, C14 1.51, O18 1.22
C2: O8 1.42, H16 1.09, C17 1.51, H19 1.09
O3: C17 1.21
O4: C6 1.34, C14 1.39
C5: H9 1.08, H10 1.09, H15 1.09, C17 1.50
C6: O4 1.34, O8 1.32, O12 1.20
O7: N1 1.22
O8: C2 1.42, C6 1.32
O12: C6 1.20
C14: N1 1.51, O4 1.39, H11 1.08, H13 1.08
C17: C2 1.51, O3 1.21, C5 1.50
O18: N1 1.22

Double bonds: N1=O7, O3=C17, C6=O12

SMILES: CC(=O)COC(=O)OC[N+](=O)[O-]

Atoms in the order of the SMILES: C5, C17, O3, C2, O8, C6, O12, O4, C14, N1, O7, O18


atom  x (Å)  y (Å)  z (Å)
C1    -0.19  -2.84  -0.73
H2    0.55   4.66   1.22
O3    0.45   -2.29  -3.37
H4    -1.41  0.84   -0.11
C5    0.45   3.81   1.89
H6    -0.11  -0.37  -3.19
N7    0.28   1.71   0.69
C8    -0.41  -1.45  -1.28
O9    -1.61  2.87   1.13
H10   -1.49  -1.24  -1.28
H11   -0.52  -3.65  -1.38
C12   -0.09  -3.09  0.70
C13   0.01   -1.37  -2.74
H14   1.44   3.45   2.15
H15   -0.06  4.15   2.79
H16   1.35   -0.51  -0.36
C17   -0.35  0.68   -0.01
H18   -0.17  -2.26  1.39
C19   0.29   -0.38  -0.50
H20   -0.37  -4.06  1.09
C21   -0.41  2.77   1.22
H22   1.28   1.67   0.80
O23   1.08   -3.08  -0.12

Bonds of each atom but hydrogen, with their lengths:
C1: C8 1.51, H11 1.09, C12 1.46, O23 1.43
O3: C13 1.20
C5: H2 1.09, H14 1.09, H15 1.09, C21 1.51
N7: C17 1.40, C21 1.37, H22 1.01
C8: C1 1.51, H10 1.10, C13 1.52, C19 1.50
O9: C21 1.21
C12: C1 1.46, H18 1.08, H20 1.08, O23 1.43
C13: O3 1.20, H6 1.10, C8 1.52
C17: H4 1.08, N7 1.40, C19 1.33
C19: C8 1.50, H16 1.08, C17 1.33
C21: C5 1.51, N7 1.37, O9 1.21
O23: C1 1.43, C12 1.43

Double bonds: O3=C13, O9=C21, C17=C19

SMILES: CC(=O)N/C=C/[C@@H](C=O)[C@@H]1CO1

Atoms in the order of the SMILES: C5, C21, O9, N7, C17, C19, C8, C13, O3, C1, C12, O23


atom  x (Å)  y (Å)  z (Å)
H1    -0.19  -1.45  -3.10
H2    1.23   -0.97  -2.14
H3    2.24   0.99   2.36
C4    -1.24  -0.59  1.80
C5    -0.84  0.85   -1.59
H6    -2.22  -1.03  1.64
H7    1.14   -0.27  4.19
H8    -0.46  2.49   -2.82
C9    0.65   -0.16  3.23
C10   -0.30  1.44   -2.63
C11   -0.63  0.12   0.76
S12   0.71   0.66   -3.83
H13   -2.31  -0.21  -0.60
H14   1.11   1.24   0.18
C15   1.26   0.54   2.20
C16   -0.61  -0.73  3.03
C17   0.80   -1.00  -3.14
H18   1.44   -1.57  -3.80
C19   -1.32  0.24   -0.53
H20   -1.09  -1.28  3.82
C21   0.63   0.68   0.98

Bonds of each atom but hydrogen, with their lengths:
C4: H6 1.09, C11 1.40, C16 1.39
C5: C10 1.31, C19 1.31
C9: H7 1.08, C15 1.39, C16 1.40
C10: C5 1.31, H8 1.08, S12 1.75
C11: C4 1.40, C19 1.47, C21 1.40
S12: C10 1.75, C17 1.80
C15: H3 1.09, C9 1.39, C21 1.38
C16: C4 1.39, C9 1.40, H20 1.08
C17: H1 1.09, H2 1.09, S12 1.80, H18 1.08
C19: C5 1.31, C11 1.47, H13 1.09
C21: C11 1.40, H14 1.09, C15 1.38

Double bonds: C5=C10, C5=C19
Aromatic bonds: C4:C11, C4:C16, C9:C15, C9:C16, C11:C21, C15:C21

SMILES: CSC=C=Cc1ccccc1

Atoms in the order of the SMILES: C17, S12, C10, C5, C19, C11, C4, C16, C9, C15, C21